## Proton affinities (computed, isolated molecules, 298.15 K, ±0.6 kcal/mol)

### C#Cc1ccc2c(OC(C)=O)c[nH]c2c1

ion formed	atom	proton affinity (kcal/mol)
C#Cc1ccc2c(OC(C)=[OH+])c[nH]c2c1	O	202.0
C#Cc1ccc2c([OH+]C(C)=O)c[nH]c2c1	O	183.1

### C#Cc1ccc2c(OC)c[nH]c2c1

ion formed	atom	proton affinity (kcal/mol)
C#Cc1ccc2c([OH+]C)c[nH]c2c1	O	189.8

### C#Cc1ccc2c(S(C)(=O)=O)c[nH]c2c1

ion formed	atom	proton affinity (kcal/mol)
C#Cc1ccc2c(S(C)(=O)=[OH+])c[nH]c2c1	O	203.2

### C=Cc1c[nH]c2cc(C#N)ccc12

ion formed	atom	proton affinity (kcal/mol)
C=Cc1c[nH]c2cc(C#[NH+])ccc12	N	202.0